Bond lengths and angles (calculated, gas phase, atoms numbered as in the SMILES, hydrogens last)

C=C[C@H]1C[C@]2(S(=O)(=O)N[C@H]3C[C@H](O)SS3)CSN[C@H]2N1:

bond: length (Å)
C1=C2: 1.332
C2-C3: 1.493
C3-C4: 1.572
C4-C5: 1.536
C5-S6: 1.835
S6=O7: 1.428
S6=O8: 1.432
S6-N9: 1.628
N9-C10: 1.453
C10-C11: 1.531
C11-C12: 1.536
C12-O13: 1.404
C12-S14: 1.835
S14-S15: 2.064
C5-C16: 1.516
C16-S17: 1.866
S17-N18: 1.741
N18-C19: 1.439
C19-N20: 1.439
N20-C3: 1.489
C19-C5: 1.542
S15-C10: 1.819
C1-H21: 1.080
C1-H22: 1.083
C2-H23: 1.082
C3-H24: 1.096
C4-H25: 1.085
C4-H26: 1.089
N9-H27: 1.012
C10-H28: 1.087
C11-H29: 1.089
C11-H30: 1.089
C12-H31: 1.092
O13-H32: 0.960
C16-H33: 1.084
C16-H34: 1.088
N18-H35: 1.015
C19-H36: 1.104
N20-H37: 1.012

angle: value (degrees)
C1-C2-C3: 122.6
C2-C3-C4: 115.0
C2-C3-N20: 111.6
C4-C3-N20: 104.7
C3-C4-C5: 104.1
C4-C5-S6: 107.0
C4-C5-C16: 123.3
C4-C5-C19: 98.5
S6-C5-C16: 109.6
S6-C5-C19: 116.0
C16-C5-C19: 102.3
C5-S6-O7: 108.0
C5-S6-O8: 106.4
C5-S6-N9: 108.1

C=C[C@H]1C[C@]2(S(=O)(=O)N[C@H]3C[C@@H](O)SS3)CSN[C@H]2N1:

bond: length (Å)
C1=C2: 1.332
C2-C3: 1.493
C3-C4: 1.573
C4-C5: 1.532
C5-S6: 1.839
S6=O7: 1.427
S6=O8: 1.434
S6-N9: 1.644
N9-C10: 1.451
C10-C11: 1.525
C11-C12: 1.516
C12-O13: 1.415
C12-S14: 1.805
S14-S15: 2.091
C5-C16: 1.518
C16-S17: 1.867
S17-N18: 1.736
N18-C19: 1.442
C19-N20: 1.438
N20-C3: 1.486
C19-C5: 1.542
S15-C10: 1.850
C1-H21: 1.080
C1-H22: 1.083
C2-H23: 1.082
C3-H24: 1.097
C4-H25: 1.089
C4-H26: 1.085
N9-H27: 1.013
C10-H28: 1.088
C11-H29: 1.090
C11-H30: 1.088
C12-H31: 1.092
O13-H32: 0.961
C16-H33: 1.088
C16-H34: 1.084
N18-H35: 1.016
C19-H36: 1.104
N20-H37: 1.012

angle: value (degrees)
C1-C2-C3: 122.7
C2-C3-C4: 114.7
C2-C3-N20: 111.5
C4-C3-N20: 104.5
C3-C4-C5: 103.9
C4-C5-S6: 108.1
C4-C5-C16: 123.2
C4-C5-C19: 99.2
S6-C5-C16: 111.4
S6-C5-C19: 111.5
C16-C5-C19: 102.3
C5-S6-O7: 108.7
C5-S6-O8: 109.3
C5-S6-N9: 103.1

C=C[C@H]1C[C@]2(S(C)(=O)=O)CCC[C@@H]2N1:

bond: length (Å)
C1=C2: 1.332
C2-C3: 1.494
C3-C4: 1.534
C4-C5: 1.534
C5-S6: 1.784
S6-C7: 1.770
S6=O8: 1.438
S6=O9: 1.437
C5-C10: 1.538
C10-C11: 1.529
C11-C12: 1.524
C12-C13: 1.532
C13-N14: 1.458
N14-C3: 1.469
C13-C5: 1.581
C1-H15: 1.080
C1-H16: 1.081
C2-H17: 1.084
C3-H18: 1.096
C4-H19: 1.092
C4-H20: 1.090
C7-H21: 1.086
C7-H22: 1.086
C7-H23: 1.088
C10-H24: 1.093
C10-H25: 1.089
C11-H26: 1.089
C11-H27: 1.090
C12-H28: 1.092
C12-H29: 1.088
C13-H30: 1.089
N14-H31: 1.015

angle: value (degrees)
C1-C2-C3: 125.6
C2-C3-C4: 116.9
C2-C3-N14: 111.1
C4-C3-N14: 105.0
C3-C4-C5: 102.8
C4-C5-S6: 111.1
C4-C5-C10: 116.1
C4-C5-C13: 104.1
S6-C5-C10: 111.5
S6-C5-C13: 107.5
C10-C5-C13: 105.7
C5-S6-C7: 105.1
C5-S6-O8: 107.9
C5-S6-O9: 108.5